**Isomers, computed (isolated molecules, 298.15 K)**

C6H11FN2O2S (±0.02 eV):

isomer: relative enthalpy (eV)
- CC(=O)N[C@@H]1C[C@@](O)(F)SCN1: 0.000
- O=[N+]([O-])[C@@H]1CNC[C@@H](SCF)C1: 3.589

C12H13BO4 (±0.012 eV):

- C=C/C=C(\B(O)O)C(=O)c1ccc(OC)cc1: 0.000
- C=C/C=C(/B(O)O)C(=O)c1ccc(OC)cc1: 0.037

C12H12 (±0.01 eV):

- C#CC[C@H]1C=C[C@@H](C#CC)C=C1: 0.000
- C#CC[C@H]1C=C[C@H](C#CC)C=C1: 0.001

C12H24 (±0.01 eV):

- CC(C)(C)[C@@H]1CC[C@H]1C(C)(C)C: 0.000
- CC(C)(C)[C@@H]1CC[C@@H]1C(C)(C)C: 0.409

C8H10N2O2 (±0.01 eV):

- C=C[C@@H](C#N)C[C@@H](C=C)[N+](=O)[O-]: 0.000
- C=C[C@@H](C#N)C[C@H](C=C)[N+](=O)[O-]: 0.012

C11H15NO2 (±0.01 eV):

- C=C[C@@H](O)[C@H](O)Cc1ccc(N)cc1: 0.000
- C=C[C@@H](O)[C@@H](O)Cc1ccc(N)cc1: 0.014